Geometry, computed (gas phase, Å, at the energy minimum)

31
C9H19O2P
H 1.165 1.849 0.299
C 2.956 -0.136 0.893
C -3.463 -0.625 -2.287
C 0.544 -0.781 0.956
C -1.888 1.473 -1.317
H -0.841 -1.660 -3.142
H 0.281 -0.311 -2.858
C 1.604 0.131 1.550
H 0.734 0.010 3.538
H 1.937 2.247 1.838
O -1.179 -2.071 -0.561
H 0.230 1.794 1.797
H 2.447 0.428 3.517
H 3.722 0.504 1.332
H 0.812 -1.831 1.082
H -2.691 2.210 -1.344
H -0.938 2.005 -1.336
O 0.423 -0.499 -0.448
C -0.637 -0.789 -2.521
H -1.962 0.910 -0.385
H -3.647 -1.394 -3.037
C 1.208 1.593 1.357
H -3.302 -1.103 -1.322
H 1.944 -1.234 3.207
C -0.508 -1.222 -1.096
P -2.039 0.407 -2.805
C 1.684 -0.188 3.041
H -4.345 0.013 -2.238
H 3.259 -1.174 1.038
H 2.915 0.062 -0.177
H -0.424 -0.619 1.432
SMILES: CP(C)CC(=O)OCC(C)(C)C